## Enthalpies of isomers (computed, isolated molecules, 298.15 K)

### C7H9F3O3 (±0.02 eV)

| isomer | relative enthalpy (eV) |
| --- | --- |
| C#CC(COC(F)(F)F)(OC)OC | 2.861 |
| C#CCC[C@H](O)[C@@H](O)OC(F)(F)F | 1.622 |
| COC/C=C/C(=O)COC(F)(F)F | 1.432 |
| O=C(/C=C/[C@H](O)CCO)C(F)(F)F | 1.094 |
| COCCOC(=O)/C=C/C(F)(F)F | 0.990 |
| O=C(CC1CC1)[C@H](O)OC(F)(F)F | 0.979 |
| CCC(=O)/C=C/[C@H](O)OC(F)(F)F | 0.556 |
| O=C(/C=C/CCO)OCC(F)(F)F | 0.491 |
| CC(=O)CC(=O)C[C@H](O)C(F)(F)F | 0.048 |
| CC(=O)[C@H](O)CC(=O)CC(F)(F)F | 0.023 |
| CC(=O)CCC(=O)[C@H](O)C(F)(F)F | 0.022 |
| CC(=O)C[C@H](O)C(=O)CC(F)(F)F | 0.000 |

### C15H20N2O5S (±0.014 eV)

| isomer | relative enthalpy (eV) |
| --- | --- |
| CN/C(=C\[C@]1(C(=O)O)C[C@H]2COCC[C@]2(CO)O1)c1cnsc1 | 0.361 |
| CN/C(=C/[C@]1(C(=O)O)C[C@H]2COCC[C@@]2(CO)O1)c1cnsc1 | 0.126 |
| CN/C(=C/[C@]1(C(=O)O)C[C@@H]2COCC[C@]2(CO)O1)c1cnsc1 | 0.001 |
| CN/C(=C\[C@]1(C(=O)O)C[C@H]2COCC[C@@]2(CO)O1)c1cnsc1 | 0.000 |

### C10H15BrN2 (±0.02 eV)

| isomer | relative enthalpy (eV) |
| --- | --- |
| CN(C)[C@H](Br)CCc1ccncc1 | 0.506 |
| CN(C)[C@H](Br)Cc1ccc(N)cc1 | 0.275 |
| CNc1cc(C)c(Br)nc1C(C)C | 0.200 |
| NC[C@H](Br)CCc1ccc(N)cc1 | 0.000 |

### C14H20ClN (±0.011 eV)

| isomer | relative enthalpy (eV) |
| --- | --- |
| CN(/C=C\C(C)(C)C)Cc1ccc(Cl)cc1 | 0.285 |
| CN(/C=C/C(C)(C)C)Cc1ccc(Cl)cc1 | 0.000 |

### C15H26N4O2S (±0.014 eV)

| isomer | relative enthalpy (eV) |
| --- | --- |
| NCOC[C@H](CO[C@H]1CC[C@H]2CCSC[C@H]2C1)c1nc[nH]n1 | 0.498 |
| NCOC[C@H](CO[C@@H]1CC[C@H]2CCSC[C@H]2C1)c1nc[nH]n1 | 0.343 |
| NCOC[C@H](CO[C@H]1CC[C@@H]2CCSC[C@H]2C1)c1nc[nH]n1 | 0.321 |
| NCOC[C@H](CO[C@@H]1CC[C@@H]2CCSC[C@H]2C1)c1nc[nH]n1 | 0.000 |

### C12H14N2O2 (±0.011 eV)

| isomer | relative enthalpy (eV) |
| --- | --- |
| CC(=O)NCC(=O)/N=C\Cc1ccccc1 | 0.007 |
| CC(=O)NCC(=O)/N=C/Cc1ccccc1 | 0.000 |